# Conformers of COc1ccc(C=C=Cc2ccccc2)cc1, computed (gas phase, atoms numbered as in the SMILES, hydrogens last, from a machine-learned potential, ±0.4 kJ/mol)

conformer	shape	energy above the lowest (kJ/mol)
1	C1-O2-C3-C4 -180°; C5-C6-C7-C8 0°; C8-C9-C10-C11 -180°	0.0
2	C1-O2-C3-C4 -180°; C5-C6-C7-C8 -4°; C8-C9-C10-C11 -3°	0.0
3	C1-O2-C3-C4 0°; C5-C6-C7-C8 -1°; C8-C9-C10-C11 -1°	0.5